Calculated proton affinities (isolated molecules, 298.15 K, ±1.8 kJ/mol)

**[C-]#[N+]CP(C)C**

| ion formed | atom | proton affinity (kJ/mol) |
| --- | --- | --- |
| [C-]#[N+]C[PH+](C)C | P | 890 |

**[C-]#[N+]CS**

| ion formed | atom | proton affinity (kJ/mol) |
| --- | --- | --- |
| [C-]#[N+]C[SH2+] | S | 715 |

**[C-]#[N+]CSC**

| ion formed | atom | proton affinity (kJ/mol) |
| --- | --- | --- |
| [C-]#[N+]C[SH+]C | S | 774 |

**C#CC[SiH2]CSC**

| ion formed | atom | proton affinity (kJ/mol) |
| --- | --- | --- |
| C#CC[SiH2]C[SH+]C | S | 865 |

**C#CC[SiH2]OC**

| ion formed | atom | proton affinity (kJ/mol) |
| --- | --- | --- |
| C#CC[SiH2][OH+]C | O | 818 |

**C#C[SiH2]CO**

| ion formed | atom | proton affinity (kJ/mol) |
| --- | --- | --- |
| C#C[SiH2]C[OH2+] | O | 797 |

**C=CCC[SiH2]CO**

| ion formed | atom | proton affinity (kJ/mol) |
| --- | --- | --- |
| C=CCC[SiH2]C[OH2+] | O | 834 |

**C=CCC[SiH2]OC**

| ion formed | atom | proton affinity (kJ/mol) |
| --- | --- | --- |
| C=CCC[SiH2][OH+]C | O | 847 |